Geometry (calculated, gas phase, Å, at the energy minimum)

40
C15H23NSi
H -0.08 -1.25 -2.32
Si -1.40 0.38 -0.99
H -3.52 1.25 0.02
C -0.99 -1.29 -1.73
H -0.50 1.72 -2.88
H 4.10 -2.43 -1.10
H -2.26 1.39 1.75
C -0.86 0.20 2.86
H -0.84 2.93 0.60
H 0.58 2.50 1.55
C 2.95 -0.18 -1.82
H 2.16 1.71 -2.58
C -0.33 2.10 1.10
C 2.91 -3.02 0.55
H -2.23 1.43 -3.08
H 1.30 0.37 1.79
H -0.05 0.41 3.57
H -0.86 -2.05 -0.96
H -3.23 -0.41 0.55
H 0.10 -1.71 2.51
C 1.57 -0.42 -0.12
C 1.24 0.75 -0.74
H -1.40 2.28 2.98
H -1.67 2.66 -1.95
H 3.75 -0.46 -2.49
C -3.14 0.28 -0.30
C -0.34 -0.91 1.92
C -1.45 1.67 -2.35
H -1.70 -0.16 3.45
C 0.01 0.94 0.18
C 0.66 -0.17 1.07
C 3.27 -2.21 -0.44
H 3.46 -3.93 0.73
H -1.15 -1.34 1.32
N 2.63 -1.01 -0.75
C 2.11 0.92 -1.85
C -1.28 1.53 2.19
H -3.80 -0.09 -1.09
H -1.81 -1.61 -2.37
H 2.07 -2.79 1.19

Structure: C=Cn1ccc2c1[C@@H]1CCCC[C@@]21[Si](C)(C)C

40
C15H23NSi
C 0.31 -2.85 -0.53
C 0.81 -1.34 1.49
Si 1.10 1.51 1.25
H 2.12 -1.74 -0.95
C 0.16 -2.63 0.99
H -0.68 -2.93 -0.98
H 0.93 2.80 3.36
C 1.07 -1.73 -1.24
H -0.52 1.84 3.09
H 3.30 1.20 0.14
H 3.36 0.66 1.82
C 0.46 2.89 0.15
H -0.57 -0.61 -3.62
C -1.01 -0.18 -0.92
H 0.60 -3.47 1.54
H -0.62 2.95 0.21
H -1.89 -0.40 -4.90
H 0.95 1.07 3.69
H 0.88 3.85 0.47
H 1.05 0.43 -1.42
H -4.14 0.54 -0.85
H -3.02 0.58 1.59
C -3.12 0.36 -0.58
H -0.90 -2.60 1.25
C -1.59 -0.37 -3.87
H 1.90 -1.41 1.42
C -2.52 0.36 0.66
H -3.50 0.21 -3.17
C -1.16 -0.00 0.41
H 3.41 2.38 1.44
C -2.48 -0.03 -2.93
C 0.50 -0.36 -0.90
N -2.19 0.05 -1.57
C 2.96 1.43 1.15
H 0.74 2.74 -0.89
H 0.57 -1.20 2.54
C 0.35 -0.12 0.68
H 1.04 -1.90 -2.32
C 0.56 1.83 3.01
H 0.81 -3.80 -0.73

Structure: C=Cn1ccc2c1[C@@H]1CCCC[C@]21[Si](C)(C)C

40
C13H19BF3NO2Si
H -1.77 -0.55 -2.93
C 0.39 -1.09 1.58
C -2.00 3.59 -1.28
H 1.64 -1.54 -1.06
F -2.27 4.77 -0.69
O 1.25 0.23 -3.67
C 1.25 -3.01 0.78
N 1.55 -1.35 2.26
C 0.17 -2.09 0.68
C -1.74 2.50 -0.29
H 1.41 -3.92 0.22
H -2.66 2.35 0.27
H -0.31 0.96 1.67
H 1.23 0.91 -0.36
C -2.07 0.42 -2.55
Si -1.13 0.84 -1.00
H -1.87 1.15 -3.33
C 2.08 -0.53 3.26
H 3.48 -0.08 4.74
C -1.13 -1.87 -0.05
C 3.16 -0.79 4.00
H 3.02 -2.90 2.13
C -1.50 -0.41 0.36
H -3.15 0.41 -2.37
H 0.88 1.96 -1.74
C 2.08 -2.52 1.76
H 1.58 -0.50 -4.20
H -0.99 2.88 0.41
F -3.05 3.32 -2.07
H -1.89 -2.58 0.28
H -2.57 -0.34 0.57
C -0.69 -0.07 1.66
B 1.25 -0.10 -2.34
O 1.70 -1.34 -2.00
H -1.29 -0.19 2.56
F -0.95 3.81 -2.09
H 1.52 0.38 3.40
C 0.71 0.97 -1.32
H -1.04 -1.99 -1.13
H 3.73 -1.70 3.89

Structure: C=Cn1ccc2c1C[C@@H]([Si@](C)(CB(O)O)CC(F)(F)F)C2

38
C17H17N3O
C 0.99 0.41 -2.97
H 3.69 -1.75 0.67
H 1.18 0.52 1.73
H 3.29 1.40 -4.14
H -2.01 -1.03 -1.00
O 3.13 0.04 1.52
C 2.62 0.05 -1.21
C -0.11 0.38 -2.13
H 1.48 -1.19 1.45
C 4.02 -0.12 -0.70
N 1.32 0.48 -4.36
C -3.05 -0.57 0.79
C 1.78 -0.18 1.15
H -4.82 0.02 3.45
H -4.33 -1.86 -0.41
C 2.29 0.26 -2.54
C 2.78 0.46 -3.96
C -2.32 0.87 2.69
H 1.02 1.32 -4.85
C 0.21 0.17 -0.78
C -1.89 -0.48 -0.06
H -1.13 0.54 -2.45
N -0.80 0.14 0.21
C 1.53 0.02 -0.32
H 4.59 -0.77 -1.38
C 4.01 -0.70 0.70
H 4.99 -0.65 1.16
H -3.51 1.46 4.35
C -4.48 -0.33 2.49
H 3.32 -0.36 -4.42
C -5.09 -1.14 1.57
N -3.24 0.03 2.03
H 4.53 0.85 -0.68
C -4.19 -1.29 0.49
H -1.38 0.94 2.17
H -1.79 2.13 4.25
H -6.07 -1.57 1.67
C -2.57 1.52 3.83

Structure: C=Cn1cccc1/C=N/c1cc2c(c3c1COCC3)CN2

29
C11H15N3
C 0.26 0.08 -1.93
C 1.08 -0.09 -3.99
H 4.43 -1.74 -2.36
C 2.53 -0.91 -2.14
N -1.16 0.38 1.48
N -0.67 0.57 -2.72
C 3.58 -1.31 -2.87
H 1.77 -0.33 -4.78
C -0.17 0.46 -4.00
H 2.53 -1.02 -1.07
C -0.97 -0.19 3.74
C 0.17 -0.02 -0.49
C -0.20 -0.17 2.42
C -2.40 0.79 2.11
H 0.12 -1.16 2.11
H -1.52 1.90 3.73
H 0.69 0.47 2.47
C -2.00 0.93 3.57
H -1.48 -1.15 3.85
C -0.95 0.40 0.15
H -3.18 0.03 2.00
H 3.61 -1.22 -3.94
H -2.84 0.84 4.25
H -0.73 0.79 -4.85
H -0.32 -0.06 4.60
H -1.76 0.81 -0.45
N 1.36 -0.34 -2.65
H -2.76 1.72 1.68
H 1.00 -0.43 0.08

Structure: C=Cn1ccnc1/C=C/N1CCCC1

24
C9H9N3O3
O -4.66 -1.04 0.22
H -2.63 -2.58 -1.60
H 2.49 3.56 1.27
N -0.21 0.60 1.37
C 3.27 2.95 0.83
C -1.06 -1.05 -0.29
H 3.79 1.12 -0.11
C -2.31 -1.17 0.54
H 1.11 1.95 2.33
C -0.03 -0.12 0.21
H -2.47 -0.26 1.12
H 4.26 3.37 0.76
N -3.53 -2.42 -1.17
O 2.96 -0.01 -1.93
C 3.05 1.72 0.38
C 1.84 -0.34 -1.57
H -4.37 -2.59 -1.70
H -2.12 -1.96 1.27
O -0.87 -1.70 -1.31
C 1.21 0.17 -0.35
H 1.23 -1.06 -2.13
C -3.61 -1.52 -0.17
C 0.89 1.30 1.51
N 1.78 1.09 0.50

Structure: C=Cn1cnc(C(=O)CC(N)=O)c1C=O